Relaxed molecules: calculated positions (Å); atoms in the order of the SMILES, hydrogens last

14
C3H5NO3S2
C 1.197 -1.163 -0.357
S 1.570 0.595 -0.332
O 2.629 0.788 0.673
C 0.010 1.144 0.502
C -1.160 0.839 -0.347
S -1.666 1.632 -1.642
N -1.878 -0.428 0.067
O -2.221 -1.203 -0.803
O -2.057 -0.561 1.268
H 0.966 -1.501 0.652
H 0.381 -1.369 -1.048
H 2.105 -1.645 -0.712
H -0.018 0.652 1.470
H 0.143 2.217 0.609

SMILES: C[S@](=O)CC(=S)[N+](=O)[O-]

23
C7H12N2O2
C 2.844 0.979 1.245
N 1.480 0.821 0.772
C 0.621 1.840 1.352
C 1.430 0.875 -0.675
C 0.081 0.444 -1.218
O -0.432 1.023 -2.153
C -0.554 -0.741 -0.576
C -1.752 -1.166 -0.980
C -2.392 -2.353 -0.347
N -3.614 -2.663 -0.855
O -1.871 -2.992 0.546
H 3.469 0.185 0.839
H 2.859 0.906 2.331
H 3.278 1.948 0.958
H 0.644 1.758 2.437
H 0.935 2.856 1.070
H -0.407 1.696 1.021
H 2.168 0.174 -1.074
H 1.653 1.871 -1.083
H -0.034 -1.243 0.228
H -2.263 -0.639 -1.777
H -4.035 -2.126 -1.587
H -4.104 -3.452 -0.474

SMILES: CN(C)CC(=O)/C=C/C(N)=O

23
C10H11ClO
Cl -0.284 -1.491 3.298
C -1.006 -1.807 1.670
C -0.515 -0.838 0.651
C 0.369 -1.279 -0.266
C 0.984 -0.508 -1.318
C 1.132 0.820 -1.612
C 1.902 0.887 -2.812
C 2.171 -0.395 -3.161
O 1.627 -1.257 -2.268
C -1.043 0.548 0.640
C -1.948 1.080 1.718
C -0.545 1.597 1.611
H -2.081 -1.739 1.813
H -0.728 -2.824 1.417
H 0.672 -2.318 -0.241
H 0.766 1.642 -1.027
H 2.216 1.770 -3.340
H 2.711 -0.840 -3.975
H -1.242 0.920 -0.356
H -2.757 1.723 1.406
H -2.167 0.443 2.561
H -0.391 2.596 1.230
H 0.156 1.272 2.363

SMILES: ClC/C(=C/c1ccco1)C1CC1

16
C5H8OS2
C 0.122 2.396 -0.600
S -1.352 1.567 0.017
O -1.555 2.010 1.413
C -0.629 -0.036 0.093
C -0.477 -0.858 1.139
C 0.056 -1.981 0.280
S 1.699 -2.628 0.650
C -0.103 -1.015 -0.942
H 0.913 2.280 0.139
H -0.133 3.444 -0.728
H 0.407 1.958 -1.557
H -0.677 -0.767 2.196
H -0.592 -2.856 0.224
H 2.288 -1.433 0.784
H -0.812 -1.337 -1.703
H 0.843 -0.743 -1.405

SMILES: C[S@](=O)C1=C[C@H](S)C1